# Computed bonds broken and formed (isolated molecules, 298.15 K, bond dissociation enthalpies in kJ/mol, machine-learned potential, ±2 kJ/mol)

COC(=O)CC(N)(C#N)CCl + hydrogen peroxide, OO -> OCCl + COC(=O)CC(N)(O)C#N
Broken: C-C in COC(=O)CC(N)(C#N)CCl 290.5, O-O in hydrogen peroxide, OO 209.5
Formed: C-O in OCCl 395.7, C-O in COC(=O)CC(N)(O)C#N 346.6
ΔH = 500.0 - 742.3 = -242.3 kJ/mol